**Computed conformers (isolated molecules, atoms numbered as in the SMILES, hydrogens last, machine-learned potential, ±0.1 kcal/mol)**

CC(=O)NCNC(=O)OCC(C)(C)C

conformer: shape, relative energy (kcal/mol)
- 1: C1-C2-N4-C5 173°; C2-N4-C5-N6 -67°; N4-C5-N6-C7 -63°; C5-N6-C7-O8 -16°; N6-C7-O9-C10 -173°, 0.00
- 2: C1-C2-N4-C5 173°; C2-N4-C5-N6 -70°; N4-C5-N6-C7 -68°; C5-N6-C7-O8 -13°; N6-C7-O9-C10 176°, 0.24
- 3: C1-C2-N4-C5 175°; C2-N4-C5-N6 -70°; N4-C5-N6-C7 -68°; C5-N6-C7-O8 -13°; N6-C7-O9-C10 176°, 0.25
- 4: C1-C2-N4-C5 175°; C2-N4-C5-N6 -70°; N4-C5-N6-C7 -67°; C5-N6-C7-O8 -13°; N6-C7-O9-C10 179°, 0.26
- 5: C1-C2-N4-C5 175°; C2-N4-C5-N6 -72°; N4-C5-N6-C7 -67°; C5-N6-C7-O8 165°; N6-C7-O9-C10 -178°, 2.36

CC(=O)NCNC(=O)OCC(N)=O

- 1: C1-C2-N4-C5 -167°; C2-N4-C5-N6 71°; N4-C5-N6-C7 61°; C5-N6-C7-O8 -152°; N6-C7-O9-C10 -167°; hydrogen bond N4-H···O13 2.16 Å, 0.00
- 2: C1-C2-N4-C5 175°; C2-N4-C5-N6 -68°; N4-C5-N6-C7 -69°; C5-N6-C7-O8 -13°; N6-C7-O9-C10 177°, 0.64
- 3: C1-C2-N4-C5 175°; C2-N4-C5-N6 -67°; N4-C5-N6-C7 -70°; C5-N6-C7-O8 -14°; N6-C7-O9-C10 177°, 0.69
- 4: C1-C2-N4-C5 176°; C2-N4-C5-N6 -66°; N4-C5-N6-C7 -70°; C5-N6-C7-O8 -14°; N6-C7-O9-C10 177°, 0.80
- 5: C1-C2-N4-C5 175°; C2-N4-C5-N6 -68°; N4-C5-N6-C7 -68°; C5-N6-C7-O8 -12°; N6-C7-O9-C10 -180°, 0.83

CC(=O)NCNC(=O)OCC=O

- 1: C1-C2-N4-C5 -168°; C2-N4-C5-N6 70°; N4-C5-N6-C7 62°; C5-N6-C7-O8 -154°; N6-C7-O9-C10 -168°; hydrogen bond N4-H···O12 2.30 Å, 0.00
- 2: C1-C2-N4-C5 -176°; C2-N4-C5-N6 69°; N4-C5-N6-C7 71°; C5-N6-C7-O8 11°; N6-C7-O9-C10 -176°, 0.31
- 3: C1-C2-N4-C5 176°; C2-N4-C5-N6 -69°; N4-C5-N6-C7 -73°; C5-N6-C7-O8 -11°; N6-C7-O9-C10 172°, 0.66
- 4: C1-C2-N4-C5 174°; C2-N4-C5-N6 -68°; N4-C5-N6-C7 -70°; C5-N6-C7-O8 -12°; N6-C7-O9-C10 179°, 1.38
- 5: C1-C2-N4-C5 176°; C2-N4-C5-N6 -69°; N4-C5-N6-C7 -73°; C5-N6-C7-O8 -12°; N6-C7-O9-C10 177°, 2.25

CC(=O)NCNC(=O)OCCN

- 1: C1-C2-N4-C5 174°; C2-N4-C5-N6 -68°; N4-C5-N6-C7 -68°; C5-N6-C7-O8 -14°; N6-C7-O9-C10 179°, 0.00
- 2: C1-C2-N4-C5 174°; C2-N4-C5-N6 -69°; N4-C5-N6-C7 -70°; C5-N6-C7-O8 -13°; N6-C7-O9-C10 176°, 0.14
- 3: C1-C2-N4-C5 172°; C2-N4-C5-N6 -68°; N4-C5-N6-C7 -66°; C5-N6-C7-O8 -13°; N6-C7-O9-C10 -178°, 0.30
- 4: C1-C2-N4-C5 175°; C2-N4-C5-N6 -70°; N4-C5-N6-C7 -70°; C5-N6-C7-O8 -13°; N6-C7-O9-C10 176°, 0.73
- 5: C1-C2-N4-C5 -174°; C2-N4-C5-N6 69°; N4-C5-N6-C7 69°; C5-N6-C7-O8 13°; N6-C7-O9-C10 -178°, 1.13